**Conformers (computed, isolated molecules, atoms numbered as in the SMILES, hydrogens last, ±0.1 kcal/mol)**

**CC(C)CCCCCl**

| conformer | shape | ΔE (kcal/mol) |
| --- | --- | --- |
| 1 | C1-C2-C4-C5 175°; C2-C4-C5-C6 -175°; C4-C5-C6-C7 -178°; C5-C6-C7-Cl8 -65° | 0.00 |
| 2 | C1-C2-C4-C5 -62°; C2-C4-C5-C6 -170°; C4-C5-C6-C7 -60°; C5-C6-C7-Cl8 -61° | 0.09 |
| 3 | C1-C2-C4-C5 -63°; C2-C4-C5-C6 -175°; C4-C5-C6-C7 -180°; C5-C6-C7-Cl8 180° | 0.12 |
| 4 | C1-C2-C4-C5 58°; C2-C4-C5-C6 60°; C4-C5-C6-C7 177°; C5-C6-C7-Cl8 -66° | 0.36 |
| 5 | C1-C2-C4-C5 -62°; C2-C4-C5-C6 -170°; C4-C5-C6-C7 -65°; C5-C6-C7-Cl8 -176° | 0.65 |

**CSN1CC[C@H](Br)CC1=O**

| conformer | shape | ΔE (kcal/mol) |
| --- | --- | --- |
| 1 | C1-S2-N3-C4 96° | 0.00 |
| 2 | C1-S2-N3-C4 -96° | 0.58 |
| 3 | C1-S2-N3-C4 -114° | 0.95 |
| 4 | C1-S2-N3-C4 104° | 3.41 |
| 5 | C1-S2-N3-C4 -99° | 3.45 |

**CC(C)[C@H](N)[N@]1[C@H]2[C@H](F)CCC[C@]21C**

| conformer | shape | ΔE (kcal/mol) |
| --- | --- | --- |
| 1 | C1-C2-C4-N5 -68°; C2-C4-N5-H23 -71°; C2-C4-N6-C7 -84° | 0.00 |
| 2 | C1-C2-C4-N5 63°; C2-C4-N5-H23 173°; C2-C4-N6-C7 -92° | 0.72 |
| 3 | C1-C2-C4-N5 56°; C2-C4-N5-H23 -61°; C2-C4-N6-C7 -84° | 0.95 |
| 4 | C1-C2-C4-N5 -62°; C2-C4-N5-H23 177°; C2-C4-N6-C7 -96° | 1.12 |
| 5 | C1-C2-C4-N5 -59°; C2-C4-N5-H23 -59°; C2-C4-N6-C7 -95° | 2.22 |

**CC(C)[C@H](N)[N@]1[C@H]2[C@@H](F)CCC[C@]21C**

| conformer | shape | ΔE (kcal/mol) |
| --- | --- | --- |
| 1 | C1-C2-C4-N5 -67°; C2-C4-N5-H23 -70°; C2-C4-N6-C7 -84° | 0.00 |
| 2 | C1-C2-C4-N5 -68°; C2-C4-N5-H23 58°; C2-C4-N6-C7 -84° | 0.68 |
| 3 | C1-C2-C4-N5 69°; C2-C4-N5-H23 -66°; C2-C4-N6-C7 -89° | 1.57 |
| 4 | C1-C2-C4-N5 -63°; C2-C4-N5-H23 67°; C2-C4-N6-C7 -84° | 2.73 |

**O=C(O)CCCCCS**

| conformer | shape | ΔE (kcal/mol) |
| --- | --- | --- |
| 1 | O1-C2-O3-H10 0°; O1-C2-C4-C5 1°; C2-C4-C5-C6 -180°; C4-C5-C6-C7 180°; C5-C6-C7-C8 180° | 0.00 |
| 2 | O1-C2-O3-H10 1°; O1-C2-C4-C5 14°; C2-C4-C5-C6 68°; C4-C5-C6-C7 64°; C5-C6-C7-C8 174° | 0.31 |
| 3 | O1-C2-O3-H10 0°; O1-C2-C4-C5 -109°; C2-C4-C5-C6 54°; C4-C5-C6-C7 58°; C5-C6-C7-C8 175° | 0.47 |
| 4 | O1-C2-O3-H10 -1°; O1-C2-C4-C5 -19°; C2-C4-C5-C6 -66°; C4-C5-C6-C7 -58°; C5-C6-C7-C8 -55° | 0.62 |
| 5 | O1-C2-O3-H10 -1°; O1-C2-C4-C5 -20°; C2-C4-C5-C6 -65°; C4-C5-C6-C7 -57°; C5-C6-C7-C8 -55° | 0.66 |

**C#CCCOC(=S)CCC#N**

| conformer | shape | ΔE (kcal/mol) |
| --- | --- | --- |
| 1 | C2-C3-C4-O5 -175°; C3-C4-O5-C6 -84°; C4-O5-C6-S7 -4°; O5-C6-C8-C9 -104°; C6-C8-C9-C10 57° | 0.00 |
| 2 | C2-C3-C4-O5 -179°; C3-C4-O5-C6 -171°; C4-O5-C6-S7 -4°; O5-C6-C8-C9 -93°; C6-C8-C9-C10 59° | 0.28 |
| 3 | C2-C3-C4-O5 66°; C3-C4-O5-C6 176°; C4-O5-C6-S7 3°; O5-C6-C8-C9 97°; C6-C8-C9-C10 -58° | 0.36 |
| 4 | C2-C3-C4-O5 62°; C3-C4-O5-C6 -175°; C4-O5-C6-S7 -2°; O5-C6-C8-C9 -70°; C6-C8-C9-C10 178° | 0.45 |
| 5 | C2-C3-C4-O5 61°; C3-C4-O5-C6 -172°; C4-O5-C6-S7 -5°; O5-C6-C8-C9 -45°; C6-C8-C9-C10 -60° | 0.64 |